A distorted molecule: calculated positions (nm) and forces (kJ/mol/nm, ±9); atoms in the order of the SMILES, hydrogens last

C[C@@H](CO)[C@@H]1CO1

Energy above the relaxed shape: 766.8 kJ/mol

atom x y z Fx Fy Fz
C1 -0.1146 -0.1297 0.0343 -9648 3270 1488
C2 -0.0262 -0.0566 -0.0422 5612 -389 -2327
C3 -0.0756 0.0673 -0.1084 13273 -490 2538
O4 0.0359 0.1017 -0.2345 1475 841 6463
C5 0.0889 -0.0292 0.0538 1408 -5557 -3352
C6 0.1215 0.0800 0.1169 -1542 9063 6524
O7 0.2065 0.0871 0.0028 -1428 -1795 1573
H8 -0.2289 -0.1501 -0.0366 3503 -163 2186
H9 -0.1650 -0.0376 0.1102 1003 -2669 -1284
H10 -0.0766 -0.2025 0.0956 422 -2100 1032
H11 0.0205 -0.1363 -0.1090 -428 1489 -229
H12 -0.0685 0.1387 -0.0398 -669 3409 1991
H13 -0.1413 0.0476 -0.1614 -11367 -2232 -7854
H14 0.1226 0.1298 -0.1506 -3138 -1238 -3592
H15 0.1444 -0.1149 0.0962 -395 -71 -1000
H16 0.0355 0.1549 0.1178 1113 -174 -513
H17 0.1412 0.0980 0.2457 807 -1192 -3643